Isomers of C7H13OPS, calculated (gas phase, 298.15 K, machine-learned potential, ±0.8 kJ/mol):

| isomer | relative enthalpy (kJ/mol) |
| --- | --- |
| C=C[C@H](O/C=C\S)P(C)C | 0.0 |
| C=C[C@H](O/C=C/S)P(C)C | 8.9 |